Molecules in contact (calculated, isolated molecules, best geometry found, against the relaxed molecules far apart, machine-learned potential, ±0.4 kJ/mol)

pair	energy gained on contact (kJ/mol)
O=C1C[C@@H](F)N1 with acetamide (CC(N)=O)	61
CSC(=O)CS with toluene (Cc1ccccc1)	24
urea (NC(N)=O) with cyclopentane (C1CCCC1)	13